Conformers, calculated (gas phase, atoms numbered as in the SMILES, hydrogens last, from a machine-learned potential, ±0.1 kcal/mol):

CC[C@H]1C[C@H](N(C)CC(C)C)[C@H]2[C@H](C(=O)OC)CSC[C@]12Br:

{"conformer": "1", "shape": "C1-C2-C3-C4 65°; C4-C5-N6-C7 -62°; C5-N6-C8-C9 145°; N6-C8-C9-C10 162°; C12-C13-C14-O15 -63°; C5 on C12 equatorial; C14 on C13 equatorial; Br22 on C21 axial; C3 on C21 equatorial", "delta_e_kcal_per_mol": 0.00}
{"conformer": "2", "shape": "C1-C2-C3-C4 65°; C4-C5-N6-C7 -72°; C5-N6-C8-C9 -133°; N6-C8-C9-C10 63°; C12-C13-C14-O15 -55°; C5 on C12 equatorial; C14 on C13 equatorial; Br22 on C21 axial; C3 on C21 equatorial", "delta_e_kcal_per_mol": 2.80}
{"conformer": "3", "shape": "C1-C2-C3-C4 66°; C4-C5-N6-C7 -57°; C5-N6-C8-C9 164°; N6-C8-C9-C10 -41°; C12-C13-C14-O15 -55°; C5 on C12 equatorial; C14 on C13 equatorial; Br22 on C21 axial; C3 on C21 equatorial", "delta_e_kcal_per_mol": 3.31}
{"conformer": "4", "shape": "C1-C2-C3-C4 -22°; C4-C5-N6-C7 -59°; C5-N6-C8-C9 170°; N6-C8-C9-C10 -51°; C12-C13-C14-O15 -57°; C5 on C12 equatorial; C14 on C13 equatorial; Br22 on C21 axial; C3 on C21 equatorial", "delta_e_kcal_per_mol": 3.77}
{"conformer": "5", "shape": "C1-C2-C3-C4 179°; C4-C5-N6-C7 -52°; C5-N6-C8-C9 168°; N6-C8-C9-C10 -139°; C12-C13-C14-O15 117°; C5 on C12 equatorial; C14 on C13 equatorial; Br22 on C21 axial; C3 on C21 equatorial", "delta_e_kcal_per_mol": 4.12}

CC[C@H]1C[C@H](N(C)CC(C)C)[C@H]2[C@H](C(=O)OC)CSC[C@@]12Br:

{"conformer": "1", "shape": "C1-C2-C3-C4 68°; C4-C5-N6-C7 162°; C5-N6-C8-C9 153°; N6-C8-C9-C10 177°; C12-C13-C14-O15 -140°; C5 on C12 axial; C14 on C13 axial; Br22 on C21 axial; C3 on C21 equatorial", "delta_e_kcal_per_mol": 0.00}
{"conformer": "2", "shape": "C1-C2-C3-C4 174°; C4-C5-N6-C7 -62°; C5-N6-C8-C9 152°; N6-C8-C9-C10 176°; C12-C13-C14-O15 46°; C5 on C12 axial; C14 on C13 axial; Br22 on C21 axial; C3 on C21 equatorial", "delta_e_kcal_per_mol": 0.86}
{"conformer": "3", "shape": "C1-C2-C3-C4 67°; C4-C5-N6-C7 -52°; C5-N6-C8-C9 164°; N6-C8-C9-C10 -177°; C12-C13-C14-O15 -55°", "delta_e_kcal_per_mol": 0.89}
{"conformer": "4", "shape": "C1-C2-C3-C4 70°; C4-C5-N6-C7 51°; C5-N6-C8-C9 153°; N6-C8-C9-C10 174°; C12-C13-C14-O15 -67°", "delta_e_kcal_per_mol": 1.39}
{"conformer": "5", "shape": "C1-C2-C3-C4 173°; C4-C5-N6-C7 70°; C5-N6-C8-C9 -169°; N6-C8-C9-C10 53°; C12-C13-C14-O15 -13°", "delta_e_kcal_per_mol": 2.57}

CC[C@H]1C[C@H](N(C)CC(C)C)[C@@H]2[C@@H](C(=O)OC)CSC[C@]12Br:

{"conformer": "1", "shape": "C1-C2-C3-C4 175°; C4-C5-N6-C7 55°; C5-N6-C8-C9 169°; N6-C8-C9-C10 -56°; C12-C13-C14-O15 4°", "delta_e_kcal_per_mol": 0.00}
{"conformer": "2", "shape": "C1-C2-C3-C4 69°; C4-C5-N6-C7 82°; C5-N6-C8-C9 -172°; N6-C8-C9-C10 176°; C12-C13-C14-O15 -158°", "delta_e_kcal_per_mol": 2.30}
{"conformer": "3", "shape": "C1-C2-C3-C4 70°; C4-C5-N6-C7 54°; C5-N6-C8-C9 136°; N6-C8-C9-C10 -179°; C12-C13-C14-O15 -166°", "delta_e_kcal_per_mol": 3.68}
{"conformer": "4", "shape": "C1-C2-C3-C4 175°; C4-C5-N6-C7 78°; C5-N6-C8-C9 -143°; N6-C8-C9-C10 -58°; C12-C13-C14-O15 33°", "delta_e_kcal_per_mol": 4.05}
{"conformer": "5", "shape": "C1-C2-C3-C4 173°; C4-C5-N6-C7 172°; C5-N6-C8-C9 -94°; N6-C8-C9-C10 177°; C12-C13-C14-O15 -118°", "delta_e_kcal_per_mol": 4.26}